Computed isomers (gas phase, 298.15 K)

C13H15NO2 (±1.1 kJ/mol)

isomer	ΔH relative to the lowest isomer listed (kJ/mol)
C=C/C=C(/C(=O)CCO)c1ccc(N)cc1	0.0
C=C/C=C(\C(=O)CCO)c1ccc(N)cc1	17.8

C6H15NO3S (±2 kJ/mol)

isomer	ΔH relative to the lowest isomer listed (kJ/mol)
CC(C)[C@@](N)(O)CS(C)(=O)=O	0.0
CC(C)(C)CS(=O)(=O)NCO	9.5
CC(C)CS(=O)(=O)NCCO	33.7
CS(=O)(=O)[C@@H](CN)CCCO	50.3
COCNS(=O)(=O)CC(C)C	65.2
COCS(=O)(=O)NCC(C)C	85.5
CO[C@@](O)(C[S@@](C)=O)N(C)C	127.0
CO[C@@](O)(CN(C)C)[S@](C)=O	155.0

C13H15F3S (±1.1 kJ/mol)

isomer	ΔH relative to the lowest isomer listed (kJ/mol)
FC(F)(F)c1ccc([C@H]2CC[C@H](S)CC2)cc1	0.0
FC(F)(F)c1ccc([C@H]2CC[C@@H](S)CC2)cc1	3.5

C7H12FN (±1.7 kJ/mol)

isomer	ΔH relative to the lowest isomer listed (kJ/mol)
F[C@@]12CCC[C@@H]1CCN2	0.0
F[C@@H]1C[C@H]2CCCN[C@H]21	112.5
F[C@@H]1CCN(C2CC2)C1	147.5
FN1CC[C@@H](C2CC2)C1	297.3

C12H12N2O3 (±1.1 kJ/mol)

isomer	ΔH relative to the lowest isomer listed (kJ/mol)
NC(=O)/C=C(/c1ccc([N+](=O)[O-])cc1)C1CC1	0.0
NC(=O)/C=C(\c1ccc([N+](=O)[O-])cc1)C1CC1	6.2

C11H17Cl2FN2O (±1.1 kJ/mol)

isomer	ΔH relative to the lowest isomer listed (kJ/mol)
CC(=O)N[C@@H]1C[C@@H](Cl)[C@@H](Cl)[C@@H]2[C@@H](N)[C@@H](F)C[C@H]21	0.0
CC(=O)N[C@@H]1C[C@H](Cl)[C@@H](Cl)[C@@H]2[C@@H](N)[C@H](F)C[C@@H]21	1.8
CC(=O)N[C@@H]1C[C@@H](Cl)[C@@H](Cl)[C@H]2[C@H](N)[C@@H](F)C[C@@H]21	5.1
CC(=O)N[C@@H]1C[C@@H](Cl)[C@@H](Cl)[C@H]2[C@H](N)[C@H](F)C[C@H]21	8.0

C13H22N6O2 (±1.3 kJ/mol)

isomer	ΔH relative to the lowest isomer listed (kJ/mol)
CC[C@@H]1NCO[C@H]2CC[C@@](C)(N)[C@@]12C(=O)Nc1nnc[nH]1	0.0
CC[C@@H]1NCO[C@@H]2CC[C@](C)(N)[C@@]12C(=O)Nc1nnc[nH]1	12.1
CC[C@@H]1NCO[C@@H]2CC[C@@](C)(N)[C@]12C(=O)Nc1nnc[nH]1	29.6
CC[C@@H]1NCO[C@@H]2CC[C@](C)(N)[C@]12C(=O)Nc1nnc[nH]1	34.5

C9H10N2O4 (±3 kJ/mol)

isomer	ΔH relative to the lowest isomer listed (kJ/mol)
N[C@@H](Cc1ccc([N+](=O)[O-])cc1)C(=O)O	0.0
NC[C@@H](C(=O)O)c1ccc([N+](=O)[O-])cc1	7.7
O=N[C@@H](CO)Cc1ccc([N+](=O)[O-])cc1	291.3
O=N[C@@H](CCO)c1ccc([N+](=O)[O-])cc1	295.0